Computed reaction enthalpies from bond strengths (gas phase, 298.15 K, bond dissociation enthalpies in kJ/mol, ±1.9 kJ/mol):

OCCc1cnsn1 + hydrogen ([H][H]) → CCc1cnsn1 + water (O): ΔH -84.0 kJ/mol
  broken: C-O in OCCc1cnsn1 404.5, H-H in hydrogen ([H][H]) 435.4
  formed: C-H in CCc1cnsn1 427.5, O-H in water (O) 496.4

CS(=O)(=O)CNCF + chlorine (ClCl) → hydrogen chloride (Cl) + O=S(=O)(CCl)CNCF: ΔH -98.3 kJ/mol
  broken: H-C in CS(=O)(=O)CNCF 437.1, Cl-Cl in chlorine (ClCl) 242.0
  formed: H-Cl in hydrogen chloride (Cl) 431.1, C-Cl in O=S(=O)(CCl)CNCF 346.3

OCc1nnc[nH]1 + methane (C) → COCc1nnc[nH]1 + hydrogen ([H][H]): ΔH 91.7 kJ/mol
  broken: O-H in OCc1nnc[nH]1 441.3, C-H in methane (C) 438.0
  formed: O-C in COCc1nnc[nH]1 352.2, H-H in hydrogen ([H][H]) 435.4